Reaction energies (computed, gas phase, 298.15 K, ±0.6 to 1.2 kcal/mol)

reaction: type; ΔH (kcal/mol)
- CC(=O)Nc1ccc(N(C)C)nn1 + chlorine (ClCl) → CC(=O)Nc1nnc(N(C)C)cc1Cl + hydrogen chloride (Cl): chlorination of the aromatic ring; -24.3
- CC(=O)Nc1ccc(N(C)C)nn1 + nitric acid (O[N+](=O)[O-]) → CC(=O)Nc1nnc(N(C)C)cc1[N+](=O)[O-] + water (O): nitration of the aromatic ring with nitric acid; -21.8
- CC(=O)Nc1ccc(N(C)C)nn1 + chlorine (ClCl) → CC(=O)Nc1cc(Cl)c(N(C)C)nn1 + hydrogen chloride (Cl): chlorination of the aromatic ring; -25.8
- CC(=O)Nc1ccc(N(C)C)nn1 + water (O) → acetic acid (CC(=O)O) + CN(C)c1ccc(N)nn1: hydrolysis of the C(=O)-N bond; 3.1
- CC(=O)Nc1ccc(N(C)C)nn1 + nitric acid (O[N+](=O)[O-]) → CC(=O)Nc1cc([N+](=O)[O-])c(N(C)C)nn1 + water (O): nitration of the aromatic ring with nitric acid; -21.7
- CC(=O)Nc1ccc(N(C)C)nn1 + chlorine (ClCl) → CC(=O)Nc1ccc(N(C)CCl)nn1 + hydrogen chloride (Cl): chlorination of a saturated carbon; -32.5
- CC(=O)Nc1ccc(N(C)C)nn1 + chlorine (ClCl) → CN(C)c1ccc(NC(=O)CCl)nn1 + hydrogen chloride (Cl): chlorination of a saturated carbon; -26.2
- CC(=O)Nc1ccc(N(C)C)nn1 + methane (C) → ethane (CC) + CN(C)c1ccc(NC=O)nn1: exchange of groups with methane; 8.8
- NC(=O)COc1cccc(O)c1 + nitric acid (O[N+](=O)[O-]) → NC(=O)COc1cccc(O)c1[N+](=O)[O-] + water (O): nitration of the aromatic ring with nitric acid; -28.7
- NC(=O)COc1cccc(O)c1 + chlorine (ClCl) → NC(=O)COc1cc(O)ccc1Cl + hydrogen chloride (Cl): chlorination of the aromatic ring; -28.0
- NC(=O)COc1cccc(O)c1 + methane (C) → CCOc1cccc(O)c1 + formamide (NC=O): exchange of groups with methane; 7.3
- NC(=O)COc1cccc(O)c1 + chlorine (ClCl) → NC(=O)C(Cl)Oc1cccc(O)c1 + hydrogen chloride (Cl): chlorination of a saturated carbon; -27.8
- NC(=O)COc1cccc(O)c1 + chlorine (ClCl) → NC(=O)COc1cccc(O)c1Cl + hydrogen chloride (Cl): chlorination of the aromatic ring; -29.6
- NC(=O)COc1cccc(O)c1 + methane (C) → acetamide (CC(N)=O) + COc1cccc(O)c1: exchange of groups with methane; 4.6
- NC(=O)COc1cccc(O)c1 + water (O) → ammonia (N) + O=C(O)COc1cccc(O)c1: hydrolysis of the C(=O)-N bond; 4.7
- NC(=O)COc1cccc(O)c1 + nitric acid (O[N+](=O)[O-]) → NC(=O)COc1cc(O)ccc1[N+](=O)[O-] + water (O): nitration of the aromatic ring with nitric acid; -27.4
- C#CC1CC(C(N)=O)OC1=O + chlorine (ClCl) → C#CC1(Cl)CC(C(N)=O)OC1=O + hydrogen chloride (Cl): chlorination of a saturated carbon; -24.6
- C#CC1CC(C(N)=O)OC1=O + methane (C) → acetylene (C#C) + CC1CC(C(N)=O)OC1=O: exchange of groups with methane; 2.5
- C#CC1CC(C(N)=O)OC1=O + hydrogen ([H][H]) → C=CC1CC(C(N)=O)OC1=O: hydrogenation of the C#C bond to C=C; -43.2
- C#CC1CC(C(N)=O)OC1=O + methane (C) → C#CC1CC(C)OC1=O + formamide (NC=O): exchange of groups with methane; 6.9
- C#CC1CC(C(N)=O)OC1=O + water (O) → C#CC1CC(C(=O)O)OC1=O + ammonia (N): hydrolysis of the C(=O)-N bond; 5.2
- C#CC1CC(C(N)=O)OC1=O + chlorine (ClCl) → C#CC1CC(Cl)(C(N)=O)OC1=O + hydrogen chloride (Cl): chlorination of a saturated carbon; -28.7
- CP(C)C1=CC(S(C)=O)C1 + water (O) → CP(C)C1CC(S(C)=O)C1O: addition of water to the C=C bond; -15.7
- CP(C)C1=CC(S(C)=O)C1 + chlorine (ClCl) → CP(CCl)C1=CC(S(C)=O)C1 + hydrogen chloride (Cl): chlorination of a saturated carbon; -26.3
- CP(C)C1=CC(S(C)=O)C1 + hydrogen chloride (Cl) → CP(C)C1(Cl)CC(S(C)=O)C1: addition of hydrogen chloride to the C=C bond; -18.3
- CP(C)C1=CC(S(C)=O)C1 + hydrogen bromide (Br) → CP(C)C1(Br)CC(S(C)=O)C1: addition of hydrogen bromide to the C=C bond; -21.8
- CP(C)C1=CC(S(C)=O)C1 + hydrogen bromide (Br) → CP(C)C1CC(S(C)=O)C1Br: addition of hydrogen bromide to the C=C bond; -20.4
- CP(C)C1=CC(S(C)=O)C1 + water (O) → CP(C)C1(O)CC(S(C)=O)C1: addition of water to the C=C bond; -14.0
- CP(C)C1=CC(S(C)=O)C1 + bromine (BrBr) → CP(C)C1(Br)CC(S(C)=O)C1Br: addition of bromine to the C=C bond; -33.7
- CP(C)C1=CC(S(C)=O)C1 + hydrogen ([H][H]) → CP(C)C1CC(S(C)=O)C1: hydrogenation of the C=C bond; -31.5
- CS(=O)(=O)C(O)C1CCCCC1Oc1cncc(C(N)=O)c1 + water (O) → CS(=O)(=O)C(O)C1CCCCC1Oc1cncc(C(=O)O)c1 + ammonia (N): hydrolysis of the C(=O)-N bond; 4.0
- CS(=O)(=O)C(O)C1CCCCC1Oc1cncc(C(N)=O)c1 + methane (C) → Cc1cncc(OC2CCCCC2C(O)S(C)(=O)=O)c1 + formamide (NC=O): exchange of groups with methane; 11.1
- CS(=O)(=O)C(O)C1CCCCC1Oc1cncc(C(N)=O)c1 → CS(=O)(=O)C(=O)C1CCCCC1Oc1cncc(C(N)=O)c1 + hydrogen ([H][H]): loss of hydrogen from the alcohol; 26.0
- CS(=O)(=O)C(O)C1CCCCC1Oc1cncc(C(N)=O)c1 + methane (C) → CC1CCCCC1Oc1cncc(C(N)=O)c1 + CS(=O)(=O)CO: exchange of groups with methane; 8.6
- CS(=O)(=O)C(O)C1CCCCC1Oc1cncc(C(N)=O)c1 → CS(=O)(=O)C=C1CCCCC1Oc1cncc(C(N)=O)c1 + water (O): loss of water; 14.8
- CS(=O)(=O)C(O)C1CCCCC1Oc1cncc(C(N)=O)c1 + nitric acid (O[N+](=O)[O-]) → CS(=O)(=O)C(O)C1CCCCC1Oc1cncc(C(N)=O)c1[N+](=O)[O-] + water (O): nitration of the aromatic ring with nitric acid; -19.4
- CS(=O)(=O)C(O)C1CCCCC1Oc1cncc(C(N)=O)c1 + chlorine (ClCl) → CS(=O)(=O)C(O)C1CC(Cl)CCC1Oc1cncc(C(N)=O)c1 + hydrogen chloride (Cl): chlorination of a saturated carbon; -30.6
- CS(=O)(=O)C(O)C1CCCCC1Oc1cncc(C(N)=O)c1 + chlorine (ClCl) → CS(=O)(=O)C(O)C1C(Cl)CCCC1Oc1cncc(C(N)=O)c1 + hydrogen chloride (Cl): chlorination of a saturated carbon; -24.1
- O=CC1CCC(C(F)(F)F)C(F)C1 + water (O) → OC(O)C1CCC(C(F)(F)F)C(F)C1: hydration of the carbonyl group; -8.1
- O=CC1CCC(C(F)(F)F)C(F)C1 + hydrogen ([H][H]) → OCC1CCC(C(F)(F)F)C(F)C1: hydrogenation of the C=O bond; -17.6
- O=CC1CCC(C(F)(F)F)C(F)C1 + chlorine (ClCl) → O=CC1CC(F)C(C(F)(F)F)C(Cl)C1 + hydrogen chloride (Cl): chlorination of a saturated carbon; -27.3
- O=CC1CCC(C(F)(F)F)C(F)C1 + methane (C) → formaldehyde (C=O) + CC1CCC(C(F)(F)F)C(F)C1: exchange of groups with methane; 9.2
- O=CC1CCC(C(F)(F)F)C(F)C1 + hydrogen cyanide (C#N) → N#CC(O)C1CCC(C(F)(F)F)C(F)C1: addition of hydrogen cyanide to the carbonyl group; -14.4
- O=CC1CCC(C(F)(F)F)C(F)C1 + hydrogen peroxide (OO) → O=C(O)C1CCC(C(F)(F)F)C(F)C1 + water (O): oxidation of the C(=O)-H group with hydrogen peroxide; -89.1
- O=CC1CCC(C(F)(F)F)C(F)C1 + methanol (CO) → COC(O)C1CCC(C(F)(F)F)C(F)C1: addition of methanol to the carbonyl group; -12.6
- O=CC1CCC(C(F)(F)F)C(F)C1 + methylamine (CN) → CN=CC1CCC(C(F)(F)F)C(F)C1 + water (O): imine formation with methylamine; -6.2
- CC(=O)NC1CCCC(C=O)N1 + hydrogen ([H][H]) → CC(=O)NC1CCCC(CO)N1: hydrogenation of the C=O bond; -20.4
- CC(=O)NC1CCCC(C=O)N1 + hydrogen cyanide (C#N) → CC(=O)NC1CCCC(C(O)C#N)N1: addition of hydrogen cyanide to the carbonyl group; -14.7
- CC(=O)NC1CCCC(C=O)N1 + methane (C) → formaldehyde (C=O) + CC(=O)NC1CCCC(C)N1: exchange of groups with methane; 8.9
- CC(=O)NC1CCCC(C=O)N1 + chlorine (ClCl) → CC(=O)NC1CCCC(Cl)(C=O)N1 + hydrogen chloride (Cl): chlorination of a saturated carbon; -35.1
- CC(=O)NC1CCCC(C=O)N1 + chlorine (ClCl) → O=CC1CCCC(NC(=O)CCl)N1 + hydrogen chloride (Cl): chlorination of a saturated carbon; -25.8
- CC(=O)NC1CCCC(C=O)N1 + water (O) → CC(=O)NC1CCCC(C(O)O)N1: hydration of the carbonyl group; -9.1
- CC(=O)NC1CCCC(C=O)N1 + hydroxylamine (NO) → CC(=O)NC1CCCC(C=NO)N1 + water (O): oxime formation; -11.8
- CC(=O)NC1CCCC(C=O)N1 + methanol (CO) → COC(O)C1CCCC(NC(C)=O)N1: addition of methanol to the carbonyl group; -13.9
- CC(=O)C1CCN(CO)C1 → CC(=O)C1CCN(C=O)C1 + hydrogen ([H][H]): loss of hydrogen from the alcohol; 1.5
- CC(=O)C1CCN(CO)C1 + chlorine (ClCl) → CC(=O)C1CN(CO)CC1Cl + hydrogen chloride (Cl): chlorination of a saturated carbon; -29.5
- CC(=O)C1CCN(CO)C1 + methane (C) → ethane (CC) + O=CC1CCN(CO)C1: exchange of groups with methane; 10.0
- CC(=O)C1CCN(CO)C1 + chlorine (ClCl) → CC(=O)C1CCN(C(O)Cl)C1 + hydrogen chloride (Cl): chlorination of a saturated carbon; -36.5
- CC(=O)C1CCN(CO)C1 + methanol (CO) → COC(C)(O)C1CCN(CO)C1: addition of methanol to the carbonyl group; -10.7
- CC(=O)C1CCN(CO)C1 + hydrogen cyanide (C#N) → CC(O)(C#N)C1CCN(CO)C1: addition of hydrogen cyanide to the carbonyl group; -12.7
- CC(=O)C1CCN(CO)C1 + methylamine (CN) → CN=C(C)C1CCN(CO)C1 + water (O): imine formation with methylamine; 0.1
- CC(=O)C1CCN(CO)C1 + hydrogen ([H][H]) → CC(O)C1CCN(CO)C1: hydrogenation of the C=O bond; -15.9